**Deprotonation enthalpies of C=CCNC(=O)NCC(F)(F)F (computed, isolated molecules, 298.15 K, from a machine-learned potential, ±2 kJ/mol)**

| ion formed | atom | deprotonation enthalpy (kJ/mol) |
| --- | --- | --- |
| C=CCNC(=O)[N-]CC(F)(F)F | N | 1453.2 |
| C=CC[N-]C(=O)NCC(F)(F)F | N | 1464.5 |